A relaxed molecule, computed positions (Å). Atoms in the order of the SMILES, hydrogens last

COC(=O)c1ccc(OP(=O)(O)O)cc1

atom x y z
C1 4.217 1.990 1.171
O2 3.056 1.191 0.924
C3 1.931 1.899 0.736
O4 1.894 3.104 0.766
C5 0.750 1.030 0.493
C6 0.842 -0.360 0.477
C7 -0.287 -1.137 0.254
C8 -1.500 -0.497 0.037
O9 -2.674 -1.217 -0.156
P10 -2.764 -2.406 -1.192
O11 -1.901 -3.558 -0.978
O12 -2.557 -1.655 -2.563
O13 -4.308 -2.702 -1.141
C14 -1.614 0.885 0.049
C15 -0.481 1.649 0.281
H16 5.030 1.286 1.303
H17 4.410 2.646 0.326
H18 4.078 2.592 2.064
H19 1.796 -0.833 0.647
H20 -0.238 -2.215 0.244
H21 -2.092 -2.208 -3.196
H22 -4.480 -3.553 -0.728
H23 -2.579 1.339 -0.120
H24 -0.532 2.728 0.299

Double bonds: C3=O4, P10=O11
Aromatic bonds: C5:C6, C5:C15, C6:C7, C7:C8, C8:C14, C14:C15